# Bond lengths and angles (calculated, isolated molecules, atoms numbered as in the SMILES, hydrogens last)

## N#CC/C=C/C(F)(F)F

bond,length (Å)
N1#C2,1.155
C2-C3,1.461
C3-C4,1.502
C4=C5,1.327
C5-C6,1.492
C6-F7,1.338
C6-F8,1.338
C6-F9,1.336

angle,value (degrees)
N1-C2-C3,178.6
C2-C3-C4,113.3
C3-C4-C5,124.7
C4-C5-C6,122.1
C5-C6-F7,111.1
C5-C6-F8,111.0
C5-C6-F9,112.8
F7-C6-F8,107.0
F7-C6-F9,107.3
F8-C6-F9,107.4

## N#CC/C=C/c1ccc(N)cc1

bond,length (Å)
N1#C2,1.156
C2-C3,1.462
C3-C4,1.505
C4=C5,1.336
C5-C6,1.465
C6:C7,1.396
C7:C8,1.387
C8:C9,1.394
C9-N10,1.394
C9:C11,1.399
C11:C12,1.384
C12:C6,1.399

angle,value (degrees)
N1-C2-C3,179.1
C2-C3-C4,113.5
C3-C4-C5,124.8
C4-C5-C6,126.5
C5-C6-C7,119.0
C5-C6-C12,123.6
C7-C6-C12,117.5
C6-C7-C8,121.7
C7-C8-C9,120.3
C8-C9-N10,120.9
C8-C9-C11,118.5
N10-C9-C11,120.5
C9-C11-C12,120.7
C11-C12-C6,121.3

## N#CC/C=C/c1ccc([N+](=O)[O-])cc1

bond,length (Å)
N1#C2,1.156
C2-C3,1.461
C3-C4,1.504
C4=C5,1.335
C5-C6,1.467
C6:C7,1.398
C7:C8,1.387
C8:C9,1.384
C9-N10,1.467
N10=O11,1.222
N10-O12,1.222
C9:C13,1.388
C13:C14,1.384
C14:C6,1.400

angle,value (degrees)
N1-C2-C3,178.5
C2-C3-C4,113.3
C3-C4-C5,124.8
C4-C5-C6,125.6
C5-C6-C7,118.5
C5-C6-C14,122.9
C7-C6-C14,118.6
C6-C7-C8,121.2
C7-C8-C9,118.4
C8-C9-N10,119.0
C8-C9-C13,122.2
N10-C9-C13,118.9
C9-N10-O11,117.6
C9-N10-O12,117.6

## N#CC/C=C\c1ccc([N+](=O)[O-])cc1

bond,length (Å)
N1#C2,1.156
C2-C3,1.465
C3-C4,1.506
C4=C5,1.337
C5-C6,1.472
C6:C7,1.399
C7:C8,1.386
C8:C9,1.387
C9-N10,1.468
N10=O11,1.222
N10-O12,1.222
C9:C13,1.385
C13:C14,1.389
C14:C6,1.399

angle,value (degrees)
N1-C2-C3,178.3
C2-C3-C4,111.9
C3-C4-C5,125.5
C4-C5-C6,126.7
C5-C6-C7,119.0
C5-C6-C14,122.0
C7-C6-C14,118.9
C6-C7-C8,121.0
C7-C8-C9,118.4
C8-C9-N10,118.8
C8-C9-C13,122.3
N10-C9-C13,118.9
C9-N10-O11,117.5
C9-N10-O12,117.6

## N#CC/C=C\c1ccco1

bond,length (Å)
N1#C2,1.156
C2-C3,1.463
C3-C4,1.508
C4=C5,1.340
C5-C6,1.442
C6:C7,1.364
C7:C8,1.427
C8:C9,1.355
C9:O10,1.360
O10:C6,1.368

angle,value (degrees)
N1-C2-C3,179.3
C2-C3-C4,111.6
C3-C4-C5,125.5
C4-C5-C6,128.2
C5-C6-C7,130.8
C5-C6-O10,119.5
C7-C6-O10,109.6
C6-C7-C8,106.7
C7-C8-C9,106.0
C8-C9-O10,110.8
C9-O10-C6,106.9